**Bonds broken and formed, calculated (isolated molecules, 298.15 K, bond dissociation enthalpies in kJ/mol, from a machine-learned potential, ±3 kJ/mol)**

CSc1cccc(S(=O)(=O)NCCl)c1 + methane, C -> dimethyl sulfide, CSC + O=S(=O)(NCCl)c1ccccc1: ΔH 26.0 kJ/mol
  broken: S-C in CSc1cccc(S(=O)(=O)NCCl)c1 366.5, C-H in methane, C 438.0
  formed: S-C in dimethyl sulfide, CSC 304.5, C-H in O=S(=O)(NCCl)c1ccccc1 474.0